## Calculated reaction enthalpies from bond strengths (isolated molecules, 298.15 K, bond dissociation enthalpies in kcal/mol, from a machine-learned potential, ±0.5 kcal/mol)

CC(C)Oc1nnno1 + chloromethane, CCl -> methane, C + CC(CCl)Oc1nnno1
Broken: H-C in CC(C)Oc1nnno1 103.5, C-Cl in chloromethane, CCl 83.6
Formed: H-C in methane, C 104.7, C-Cl in CC(CCl)Oc1nnno1 84.1
ΔH = 187.1 - 188.8 = -1.7 kcal/mol